Enthalpies of homolysis (calculated, isolated molecules, 298.15 K, some bonds left out, from a machine-learned potential, ±2 kJ/mol):

**CC(=O)C(c1nc(N)c(Cl)c(Br)c1NC(=O)CCO)[N+](=O)[O-]**

bond: radicals formed; enthalpy of homolysis (kJ/mol)
C-C: [CH3] + Nc1nc(C([C]=O)[N+](=O)[O-])c(NC(=O)CCO)c(Br)c1Cl; 364.5
C-C: C[C]=O + Nc1nc([CH][N+](=O)[O-])c(NC(=O)CCO)c(Br)c1Cl; 311.2
C-C: CC(=O)[CH][N+](=O)[O-] + Nc1n[c]c(NC(=O)CCO)c(Br)c1Cl; 406.5
C-N: CC(=O)C(c1n[c]c(Cl)c(Br)c1NC(=O)CCO)[N+](=O)[O-] + [NH2]; 456.4
C-Cl: CC(=O)C(c1nc(N)[c]c(Br)c1NC(=O)CCO)[N+](=O)[O-] + [Cl]; 403.6
C-Br: CC(=O)C(c1nc(N)c(Cl)[c]c1NC(=O)CCO)[N+](=O)[O-] + [Br]; 345.8
C-N: CC(=O)C(c1[c]c(Br)c(Cl)c(N)n1)[N+](=O)[O-] + [NH]C(=O)CCO; 481.3
C-N: CC(=O)C(c1nc(N)c(Cl)c(Br)c1[NH])[N+](=O)[O-] + O=[C]CCO; 341.4
C-C: CC(=O)C(c1nc(N)c(Cl)c(Br)c1N[C]=O)[N+](=O)[O-] + [CH2]CO; 387.7
C-C: [CH2]C(=O)Nc1c(C(C(C)=O)[N+](=O)[O-])nc(N)c(Cl)c1Br + [CH2]O; 364.6
C-O: [CH2]CC(=O)Nc1c(C(C(C)=O)[N+](=O)[O-])nc(N)c(Cl)c1Br + [OH]; 396.7
C-H: [CH2]C(=O)C(c1nc(N)c(Cl)c(Br)c1NC(=O)CCO)[N+](=O)[O-] + [H]; 399.7
C-H: CC(=O)[C](c1nc(N)c(Cl)c(Br)c1NC(=O)CCO)[N+](=O)[O-] + [H]; 385.6
N-H: CC(=O)C(c1nc([NH])c(Cl)c(Br)c1NC(=O)CCO)[N+](=O)[O-] + [H]; 408.6
N-H: CC(=O)C(c1nc(N)c(Cl)c(Br)c1[N]C(=O)CCO)[N+](=O)[O-] + [H]; 408.2
C-H: CC(=O)C(c1nc(N)c(Cl)c(Br)c1NC(=O)[CH]CO)[N+](=O)[O-] + [H]; 403.1
C-H: CC(=O)C(c1nc(N)c(Cl)c(Br)c1NC(=O)C[CH]O)[N+](=O)[O-] + [H]; 396.9
O-H: CC(=O)C(c1nc(N)c(Cl)c(Br)c1NC(=O)CC[O])[N+](=O)[O-] + [H]; 446.4

**CC(=O)Oc1cccc(NCCN)c1**

C-C: [CH3] + NCCNc1cccc(O[C]=O)c1; 393.8
C-O: C[C]=O + NCCNc1cccc([O])c1; 311.3
C-O: CC([O])=O + NCCNc1c[c]ccc1; 418.3
C-N: CC(=O)Oc1c[c]ccc1 + [NH]CCN; 426.3
C-N: CC(=O)Oc1cccc([NH])c1 + [CH2]CN; 318.2
C-C: [CH2]Nc1cccc(OC(C)=O)c1 + [CH2]N; 317.5
C-N: [CH2]CNc1cccc(OC(C)=O)c1 + [NH2]; 367.8
C-H: [CH2]C(=O)Oc1cccc(NCCN)c1 + [H]; 412.5
C-H: CC(=O)Oc1[c]ccc(NCCN)c1 + [H]; 481.7
C-H: CC(=O)Oc1c[c]cc(NCCN)c1 + [H]; 471.2
C-H: CC(=O)Oc1cc[c]c(NCCN)c1 + [H]; 474.9
N-H: CC(=O)Oc1cccc([N]CCN)c1 + [H]; 374.7
C-H: CC(=O)Oc1cccc(N[CH]CN)c1 + [H]; 378.4
C-H: CC(=O)Oc1cccc(NC[CH]N)c1 + [H]; 389.6
N-H: CC(=O)Oc1cccc(NCC[NH])c1 + [H]; 420.7
C-H: CC(=O)Oc1[c]c(NCCN)ccc1 + [H]; 472.8

**CC(=O)NC1CC1**

C-C: [CH3] + O=[C]NC1CC1; 367.2
C-N: C[C]=O + [NH]C1CC1; 376.9
C-N: CC([NH])=O + [CH]1CC1; 433.1
C-H: [CH2]C(=O)NC1CC1 + [H]; 411.5
N-H: CC(=O)[N]C1CC1 + [H]; 418.7
C-H: CC(=O)N[C]1CC1 + [H]; 422.2
C-H: CC(=O)NC1[CH]C1 + [H]; 456.3